Computed binding of pairs of molecules (isolated molecules, best geometry found, against the relaxed molecules far apart, from a machine-learned potential, ±0.1 kcal/mol):

| pair | energy gained on contact (kcal/mol) |
| --- | --- |
| FCC1CCC1 with S (hydrogen sulfide) | 2.6 |